## Calculated conformers (isolated molecules, atoms numbered as in the SMILES, hydrogens last, ±0.1 kcal/mol)

### CP(C)c1[nH]ncc1N

conformer: shape | relative energy (kcal/mol)
- 1: C1-P2-C4-N5 -40°; C7-C8-N9-H18 42° | 0.00
- 2: C1-P2-C4-N5 127°; C7-C8-N9-H18 2° | 0.06

### N#Cc1cccc(NC(=O)N[C@@H]2CN(CCO)[C@@H]2C(F)(F)F)c1

- 1: C6-C7-N8-C9 15°; C7-N8-C9-O10 0°; N8-C9-N11-C12 178°; C9-N11-C12-C13 -112°; C13-N14-C15-C16 -173° | 0.00
- 2: C6-C7-N8-C9 -175°; C7-N8-C9-O10 -3°; N8-C9-N11-C12 -171°; C9-N11-C12-C13 -171°; C13-N14-C15-C16 165°; hydrogen bond O17-H···N14 2.30 Å | 0.08
- 3: C6-C7-N8-C9 48°; C7-N8-C9-O10 -179°; N8-C9-N11-C12 174°; C9-N11-C12-C13 -98°; C13-N14-C15-C16 -166° | 0.36
- 4: C6-C7-N8-C9 8°; C7-N8-C9-O10 2°; N8-C9-N11-C12 16°; C9-N11-C12-C13 26°; C13-N14-C15-C16 35°; hydrogen bond N8-H···N14 1.97 Å | 1.11
- 5: C6-C7-N8-C9 -14°; C7-N8-C9-O10 -1°; N8-C9-N11-C12 -170°; C9-N11-C12-C13 -162°; C13-N14-C15-C16 36° | 1.37

### CC(=O)N(C)CB(O)O

- 1: C1-C2-N4-C5 -2°; C2-N4-C6-B7 72°; N4-C6-B7-O8 124°; C6-B7-O8-H18 178°; C6-B7-O9-H19 -1°; hydrogen bond O9-H···O3 1.81 Å | 0.00
- 2: C1-C2-N4-C5 6°; C2-N4-C6-B7 -72°; N4-C6-B7-O8 56°; C6-B7-O8-H18 2°; C6-B7-O9-H19 -178°; hydrogen bond O8-H···O3 1.83 Å | 0.87
- 3: C1-C2-N4-C5 17°; C2-N4-C6-B7 50°; N4-C6-B7-O8 -143°; C6-B7-O8-H18 15°; C6-B7-O9-H19 -12° | 5.67
- 4: C1-C2-N4-C5 174°; C2-N4-C6-B7 84°; N4-C6-B7-O8 -8°; C6-B7-O8-H18 -179°; C6-B7-O9-H19 179° | 8.07

### COc1[nH]nc(CO)c1[Si](C)(C)C

- 1: C1-O2-C3-N4 -108°; N5-C6-C7-O8 123°; C6-C7-O8-H20 -59°; C6-C9-Si10-C11 -30° | 0.00
- 2: C1-O2-C3-N4 0°; N5-C6-C7-O8 -122°; C6-C7-O8-H20 59°; C6-C9-Si10-C11 154° | 0.07
- 3: C1-O2-C3-N4 105°; N5-C6-C7-O8 -10°; C6-C7-O8-H20 11°; C6-C9-Si10-C11 153°; hydrogen bond O8-H···N5 2.05 Å | 0.67
- 4: C1-O2-C3-N4 96°; N5-C6-C7-O8 94°; C6-C7-O8-H20 -54°; C6-C9-Si10-C11 48° | 1.06

### COCCC[C@@H](F)Cl

- 1: C1-O2-C3-C4 -179°; O2-C3-C4-C5 -52°; C3-C4-C5-C6 -52°; C4-C5-C6-F7 -179° | 0.00
- 2: C1-O2-C3-C4 180°; O2-C3-C4-C5 -62°; C3-C4-C5-C6 179°; C4-C5-C6-F7 61° | 0.00
- 3: C1-O2-C3-C4 178°; O2-C3-C4-C5 51°; C3-C4-C5-C6 52°; C4-C5-C6-F7 56° | 0.18
- 4: C1-O2-C3-C4 80°; O2-C3-C4-C5 66°; C3-C4-C5-C6 -65°; C4-C5-C6-F7 180° | 0.64
- 5: C1-O2-C3-C4 -174°; O2-C3-C4-C5 56°; C3-C4-C5-C6 65°; C4-C5-C6-F7 -68° | 0.94

### O=C(O)C/C(O)=C\[SiH3]

- 1: O1-C2-O3-H9 1°; O1-C2-C4-C5 38°; C2-C4-C5-O6 -46°; C4-C5-O6-H12 24°; hydrogen bond O6-H···O1 1.86 Å | 0.00
- 2: O1-C2-O3-H9 1°; O1-C2-C4-C5 17°; C2-C4-C5-O6 76°; C4-C5-O6-H12 -174° | 1.64
- 3: O1-C2-O3-H9 1°; O1-C2-C4-C5 -137°; C2-C4-C5-O6 64°; C4-C5-O6-H12 -178° | 1.96
- 4: O1-C2-O3-H9 0°; O1-C2-C4-C5 10°; C2-C4-C5-O6 76°; C4-C5-O6-H12 -175° | 2.03
- 5: O1-C2-O3-H9 2°; O1-C2-C4-C5 -114°; C2-C4-C5-O6 -63°; C4-C5-O6-H12 18° | 2.19